Computed tautomeric equilibria (isolated molecules, 298.15 K, from a machine-learned potential, ±0.6 kcal/mol)

{"tautomer_a": "CN(C)c1cc(S)n[nH]1", "tautomer_b": "CN(C)C1=NNC(=S)C1", "delta_h_a_to_b_kcal_per_mol": -0.1, "delta_g_a_to_b_kcal_per_mol": 0.5}
{"tautomer_a": "CN(C)c1cc(S)n[nH]1", "tautomer_b": "CN(C)C1=NN=C(S)C1", "delta_h_a_to_b_kcal_per_mol": 9.1, "delta_g_a_to_b_kcal_per_mol": 9.3}
{"tautomer_a": "CN(C)c1cc(S)n[nH]1", "tautomer_b": "CN(C)c1cc(S)[nH]n1", "delta_h_a_to_b_kcal_per_mol": -2.2, "delta_g_a_to_b_kcal_per_mol": -2.1}
{"tautomer_a": "CN(C)c1cc(S)n[nH]1", "tautomer_b": "CN(C)c1cc(=S)[nH][nH]1", "delta_h_a_to_b_kcal_per_mol": 6.5, "delta_g_a_to_b_kcal_per_mol": 7.3}
{"tautomer_a": "CC(=O)Nc1cc(C(F)(F)F)cc(Cl)n1", "tautomer_b": "C=C(O)Nc1cc(C(F)(F)F)cc(Cl)n1", "delta_h_a_to_b_kcal_per_mol": 22.2, "delta_g_a_to_b_kcal_per_mol": 23.2}
{"tautomer_a": "CC(=O)Nc1cc(C(F)(F)F)cc(Cl)n1", "tautomer_b": "CC(=O)N=c1cc(C(F)(F)F)cc(Cl)[nH]1", "delta_h_a_to_b_kcal_per_mol": 11.6, "delta_g_a_to_b_kcal_per_mol": 12.1}
{"tautomer_a": "CC(=O)Nc1cc(C(F)(F)F)cc(Cl)n1", "tautomer_b": "CC(O)=Nc1cc(C(F)(F)F)cc(Cl)n1", "delta_h_a_to_b_kcal_per_mol": 6.7, "delta_g_a_to_b_kcal_per_mol": 7.6}
{"tautomer_a": "CC(=O)Nc1cc(C(F)(F)F)cc(Cl)n1", "tautomer_b": "C=C(O)N=c1cc(C(F)(F)F)cc(Cl)[nH]1", "delta_h_a_to_b_kcal_per_mol": 35.6, "delta_g_a_to_b_kcal_per_mol": 36.5}
{"tautomer_a": "CC(=O)CCCCCO", "tautomer_b": "CC(O)=CCCCCO", "delta_h_a_to_b_kcal_per_mol": 8.6, "delta_g_a_to_b_kcal_per_mol": 8.9}
{"tautomer_a": "CC(=O)CCCCCO", "tautomer_b": "C=C(O)CCCCCO", "delta_h_a_to_b_kcal_per_mol": 12.8, "delta_g_a_to_b_kcal_per_mol": 13.4}
{"tautomer_a": "CC(=O)Nc1cc(O)ccn1", "tautomer_b": "CC(O)=Nc1cc(O)ccn1", "delta_h_a_to_b_kcal_per_mol": 6.3, "delta_g_a_to_b_kcal_per_mol": 7.2}
{"tautomer_a": "CC(=O)Nc1cc(O)ccn1", "tautomer_b": "CC(=O)Nc1cc(=O)cc[nH]1", "delta_h_a_to_b_kcal_per_mol": 5.1, "delta_g_a_to_b_kcal_per_mol": 5.1}
{"tautomer_a": "CC(=O)Nc1cc(O)ccn1", "tautomer_b": "C=C(O)N=c1cc(O)cc[nH]1", "delta_h_a_to_b_kcal_per_mol": 34.4, "delta_g_a_to_b_kcal_per_mol": 35.2}
{"tautomer_a": "CC(=O)Nc1cc(O)ccn1", "tautomer_b": "C=C(O)N=C1CC(=O)C=CN1", "delta_h_a_to_b_kcal_per_mol": 36.2, "delta_g_a_to_b_kcal_per_mol": 36.5}
{"tautomer_a": "CC(=O)C1CCCC(C(N)=O)O1", "tautomer_b": "C=C(O)C1CCCC(C(=N)O)O1", "delta_h_a_to_b_kcal_per_mol": 23.5, "delta_g_a_to_b_kcal_per_mol": 24.4}
{"tautomer_a": "CC(=O)C1CCCC(C(N)=O)O1", "tautomer_b": "CC(O)=C1CCCC(C(N)=O)O1", "delta_h_a_to_b_kcal_per_mol": 8.0, "delta_g_a_to_b_kcal_per_mol": 8.2}
{"tautomer_a": "CC(=O)C1CCCC(C(N)=O)O1", "tautomer_b": "C=C(O)C1CCCC(=C(N)O)O1", "delta_h_a_to_b_kcal_per_mol": 35.3, "delta_g_a_to_b_kcal_per_mol": 35.7}
{"tautomer_a": "CC(=O)C1CCCC(C(N)=O)O1", "tautomer_b": "CC(=O)C1CCCC(C(=N)O)O1", "delta_h_a_to_b_kcal_per_mol": 13.9, "delta_g_a_to_b_kcal_per_mol": 14.3}
{"tautomer_a": "NCc1ccccc1C(N)=O", "tautomer_b": "N=C(O)c1ccccc1CN", "delta_h_a_to_b_kcal_per_mol": 11.2, "delta_g_a_to_b_kcal_per_mol": 11.7}
{"tautomer_a": "CC(=O)Nc1nc2ccc(C=O)cc2[nH]1", "tautomer_b": "CC(O)=NC1=Nc2cc(=CO)ccc2=N1", "delta_h_a_to_b_kcal_per_mol": 37.1, "delta_g_a_to_b_kcal_per_mol": 37.7}
{"tautomer_a": "CC(=O)Nc1nc2ccc(C=O)cc2[nH]1", "tautomer_b": "CC(O)=Nc1nc2ccc(C=O)cc2[nH]1", "delta_h_a_to_b_kcal_per_mol": 4.4, "delta_g_a_to_b_kcal_per_mol": 5.2}
{"tautomer_a": "CC(=O)Nc1nc2ccc(C=O)cc2[nH]1", "tautomer_b": "CC(=O)NC1=NC2=CC(C=O)C=CC2=N1", "delta_h_a_to_b_kcal_per_mol": 38.0, "delta_g_a_to_b_kcal_per_mol": 37.8}
{"tautomer_a": "CC(=O)Nc1nc2ccc(C=O)cc2[nH]1", "tautomer_b": "CC(=O)N=c1[nH]c2ccc(C=O)cc2[nH]1", "delta_h_a_to_b_kcal_per_mol": 4.1, "delta_g_a_to_b_kcal_per_mol": 4.3}
{"tautomer_a": "CC(C)c1ccc2c(C(=O)O)c[nH]c2c1", "tautomer_b": "CC(C)c1ccc2c(c1)N=CC2=C(O)O", "delta_h_a_to_b_kcal_per_mol": 28.9, "delta_g_a_to_b_kcal_per_mol": 28.6}
{"tautomer_a": "CC(C)c1ccc2c(C(=O)O)c[nH]c2c1", "tautomer_b": "CC(C)c1ccc2c(c1)N=CC2C(=O)O", "delta_h_a_to_b_kcal_per_mol": 16.8, "delta_g_a_to_b_kcal_per_mol": 16.6}
{"tautomer_a": "O=c1cc(-c2ccc(F)cc2)[nH]c(=O)[nH]1", "tautomer_b": "O=c1cc(-c2ccc(F)cc2)nc(O)[nH]1", "delta_h_a_to_b_kcal_per_mol": 9.2, "delta_g_a_to_b_kcal_per_mol": 9.5}
{"tautomer_a": "O=c1cc(-c2ccc(F)cc2)[nH]c(=O)[nH]1", "tautomer_b": "O=c1nc(-c2ccc(F)cc2)cc(O)[nH]1", "delta_h_a_to_b_kcal_per_mol": 18.5, "delta_g_a_to_b_kcal_per_mol": 18.5}
{"tautomer_a": "O=c1cc(-c2ccc(F)cc2)[nH]c(=O)[nH]1", "tautomer_b": "O=c1cc(-c2ccc(F)cc2)[nH]c(O)n1", "delta_h_a_to_b_kcal_per_mol": 17.5, "delta_g_a_to_b_kcal_per_mol": 17.4}
{"tautomer_a": "O=c1cc(-c2ccc(F)cc2)[nH]c(=O)[nH]1", "tautomer_b": "O=C1CC(c2ccc(F)cc2)=NC(O)=N1", "delta_h_a_to_b_kcal_per_mol": 27.7, "delta_g_a_to_b_kcal_per_mol": 27.4}
{"tautomer_a": "C=C(O)Cc1ccc(C(F)(F)F)cc1", "tautomer_b": "CC(O)=Cc1ccc(C(F)(F)F)cc1", "delta_h_a_to_b_kcal_per_mol": -4.0, "delta_g_a_to_b_kcal_per_mol": -4.0}
{"tautomer_a": "C=C(O)Cc1ccc(C(F)(F)F)cc1", "tautomer_b": "CC(=O)Cc1ccc(C(F)(F)F)cc1", "delta_h_a_to_b_kcal_per_mol": -10.9, "delta_g_a_to_b_kcal_per_mol": -11.5}
{"tautomer_a": "CC(C)C(Cc1ccc(C(F)(F)F)cc1)N=O", "tautomer_b": "CC(C)C(Cc1ccc(C(F)(F)F)cc1)=NO", "delta_h_a_to_b_kcal_per_mol": -17.7, "delta_g_a_to_b_kcal_per_mol": -16.9}